Conformers of CC(=O)Oc1ccc(Br)cc1 (computed, gas phase, atoms numbered as in the SMILES, hydrogens last, machine-learned potential, ±0.004 eV)

| conformer | shape | ΔE (eV) |
| --- | --- | --- |
| 1 | C1-C2-O4-C5 178°; C2-O4-C5-C6 -124° | 0.000 |
| 2 | C1-C2-O4-C5 1°; C2-O4-C5-C6 91° | 0.178 |